Vibrations, calculated (gas phase, harmonic)

**CC(=O)Nc1ccc2c(OC(C)=O)c[nH]c2c1, C12H12N2O3**

Frequencies (harmonic, cm-1): 26, 34, 39, 53, 69, 90, 92, 159, 162, 215, 218, 304, 310, 327, 354, 364, 426, 454, 491, 517, 519, 574, 599, 609, 612, 615, 652, 678, 754, 764, 801, 807, 811, 840, 891, 923, 950, 969, 974, 1027, 1029, 1057, 1070, 1106, 1109, 1168, 1188, 1252, 1271, 1273, 1280, 1320, 1369, 1394, 1408, 1411, 1444, 1479, 1481, 1488, 1495, 1498, 1547, 1564, 1599, 1639, 1679, 1750, 1808, 3057, 3067, 3140, 3142, 3150, 3167, 3184, 3204, 3246, 3320, 3649, 3695
Zero-point energy: 141.9 kcal/mol
Entropy at 298.15 K (vibrations below 60 cm^-1 counted as 60): 540.3 J/(mol K)
Rotational constants (GHz): 1.697, 0.191, 0.172

**CC(=O)Nc1ccc2c([N+](=O)[O-])c[nH]c2c1, C10H9N3O3**

Frequencies (harmonic, cm-1): 35, 42, 58, 76, 114, 120, 170, 206, 251, 293, 315, 367, 403, 436, 440, 482, 505, 522, 563, 601, 611, 643, 646, 679, 750, 773, 779, 820, 830, 853, 854, 891, 968, 970, 970, 1025, 1058, 1065, 1108, 1169, 1183, 1251, 1268, 1271, 1309, 1362, 1387, 1404, 1426, 1442, 1474, 1481, 1497, 1549, 1558, 1563, 1591, 1640, 1682, 1758, 3053, 3128, 3170, 3171, 3232, 3247, 3287, 3640, 3676
Zero-point energy: 117.5 kcal/mol
Entropy at 298.15 K (vibrations below 60 cm^-1 counted as 60): 493.8 J/(mol K)
Rotational constants (GHz): 1.712, 0.247, 0.217

**CC(=O)Oc1c[nH]c2cc(C#N)ccc12, C11H8N2O2**

Frequencies (harmonic, cm-1): 32, 55, 77, 100, 104, 164, 208, 230, 235, 322, 339, 403, 423, 438, 474, 498, 538, 588, 599, 611, 621, 640, 734, 766, 793, 812, 822, 830, 881, 920, 957, 970, 1030, 1071, 1107, 1110, 1158, 1166, 1255, 1271, 1275, 1323, 1362, 1377, 1411, 1448, 1481, 1488, 1499, 1538, 1590, 1618, 1674, 1813, 2277, 3068, 3144, 3185, 3201, 3204, 3216, 3319, 3694
Zero-point energy: 106.6 kcal/mol
Entropy at 298.15 K (vibrations below 60 cm^-1 counted as 60): 475.2 J/(mol K)
Rotational constants (GHz): 1.944, 0.295, 0.257